Calculated tautomeric equilibria (isolated molecules, 298.15 K, ±0.5 kcal/mol)

{"tautomer_a": "CC(=O)c1ccnc(C(C)(C)C)n1", "tautomer_b": "C=C(O)c1ccnc(C(C)(C)C)n1", "delta_h_a_to_b_kcal_per_mol": 7.2, "delta_g_a_to_b_kcal_per_mol": 8.0, "b_at_equilibrium": "<1"}
{"tautomer_a": "CC(=O)c1ccnc(C2CC2)n1", "tautomer_b": "C=C(O)c1ccnc(C2CC2)n1", "delta_h_a_to_b_kcal_per_mol": 7.4, "delta_g_a_to_b_kcal_per_mol": 8.2, "b_at_equilibrium": "<1"}
{"tautomer_a": "CC(=O)c1ccnc(C=O)n1", "tautomer_b": "C=C(O)c1ccnc(C=O)n1", "delta_h_a_to_b_kcal_per_mol": 6.9, "delta_g_a_to_b_kcal_per_mol": 7.8, "b_at_equilibrium": "<1"}
{"tautomer_a": "CC(=O)c1ccnc(CN)n1", "tautomer_b": "C=C(O)c1ccnc(CN)n1", "delta_h_a_to_b_kcal_per_mol": 7.1, "delta_g_a_to_b_kcal_per_mol": 7.8, "b_at_equilibrium": "<1"}